**Conformers of CC[C@@](S)(N/C=N\O)NC(=O)c1cnoc1 (calculated, gas phase, atoms numbered as in the SMILES, hydrogens last, ±0.004 eV)**

{"conformer": "1", "shape": "C1-C2-C3-S4 66°; C2-C3-S4-H22 -78°; C2-C3-N5-C6 -172°; C3-N5-C6-N7 165°; C6-N7-O8-H25 -177°", "relative_energy_ev": 0.000}
{"conformer": "2", "shape": "C1-C2-C3-S4 176°; C2-C3-S4-H22 -50°; C2-C3-N5-C6 71°; C3-N5-C6-N7 -158°; C6-N7-O8-H25 178°", "relative_energy_ev": 0.004}
{"conformer": "3", "shape": "C1-C2-C3-S4 -66°; C2-C3-S4-H22 71°; C2-C3-N5-C6 53°; C3-N5-C6-N7 159°; C6-N7-O8-H25 -176°", "relative_energy_ev": 0.037}
{"conformer": "4", "shape": "C1-C2-C3-S4 178°; C2-C3-S4-H22 99°; C2-C3-N5-C6 -45°; C3-N5-C6-N7 -152°; C6-N7-O8-H25 177°", "relative_energy_ev": 0.053}
{"conformer": "5", "shape": "C1-C2-C3-S4 63°; C2-C3-S4-H22 57°; C2-C3-N5-C6 67°; C3-N5-C6-N7 159°; C6-N7-O8-H25 -175°", "relative_energy_ev": 0.067}